# Calculated bond dissociation enthalpy by substituent (gas phase, 298.15 K, ±0.6 kcal/mol)

substituent: molecule, product, bond dissociation enthalpy (kcal/mol)
- dimethylamino: CN(C)C(C#N)NC(=O)c1ccccc1, CN(C)C(C#N)N[C]=O + [c]1ccccc1, 102.0
- cyclopropyl: N#CC(NC(=O)c1ccccc1)C1CC1, N#CC(N[C]=O)C1CC1 + [c]1ccccc1, 102.3
- aminomethyl: N#CC(CN)NC(=O)c1ccccc1, N#CC(CN)N[C]=O + [c]1ccccc1, 102.3
- methoxy: COC(C#N)NC(=O)c1ccccc1, COC(C#N)N[C]=O + [c]1ccccc1, 102.5
- ethyl: CCC(C#N)NC(=O)c1ccccc1, CCC(C#N)N[C]=O + [c]1ccccc1, 102.5
- hydroxymethyl: N#CC(CO)NC(=O)c1ccccc1, N#CC(CO)N[C]=O + [c]1ccccc1, 102.6
- phenyl: N#CC(NC(=O)c1ccccc1)c1ccccc1, N#CC(N[C]=O)c1ccccc1 + [c]1ccccc1, 102.8
- amino: N#CC(N)NC(=O)c1ccccc1, N#CC(N)N[C]=O + [c]1ccccc1, 102.8
- methylthio: CSC(C#N)NC(=O)c1ccccc1, CSC(C#N)N[C]=O + [c]1ccccc1, 102.8
- methoxycarbonyl: COC(=O)C(C#N)NC(=O)c1ccccc1, COC(=O)C(C#N)N[C]=O + [c]1ccccc1, 103.3
- carbamoyl: N#CC(NC(=O)c1ccccc1)C(N)=O, N#CC(N[C]=O)C(N)=O + [c]1ccccc1, 103.5
- acetoxy: CC(=O)OC(C#N)NC(=O)c1ccccc1, CC(=O)OC(C#N)N[C]=O + [c]1ccccc1, 103.6
- formyl: N#CC(C=O)NC(=O)c1ccccc1, N#CC(C=O)N[C]=O + [c]1ccccc1, 103.6
- chloro: N#CC(Cl)NC(=O)c1ccccc1, N#CC(Cl)N[C]=O + [c]1ccccc1, 103.7
- fluoro: N#CC(F)NC(=O)c1ccccc1, N#CC(F)N[C]=O + [c]1ccccc1, 103.8
- trifluoromethyl: N#CC(NC(=O)c1ccccc1)C(F)(F)F, N#CC(N[C]=O)C(F)(F)F + [c]1ccccc1, 103.9
- mercapto: N#CC(S)NC(=O)c1ccccc1, N#CC(S)N[C]=O + [c]1ccccc1, 104.1
- cyano: N#CC(C#N)NC(=O)c1ccccc1, N#CC(C#N)N[C]=O + [c]1ccccc1, 104.2
- hydroxy: N#CC(O)NC(=O)c1ccccc1, N#CC(O)N[C]=O + [c]1ccccc1, 104.6
- methylsulfonyl: CS(=O)(=O)C(C#N)NC(=O)c1ccccc1, CS(=O)(=O)C(C#N)N[C]=O + [c]1ccccc1, 104.7

substituent: molecule | product | bond dissociation enthalpy (kcal/mol)
- H: 3-methoxypyridine, COc1cccnc1 | COc1[c]nccc1 + [H] | 105.4
- tert-butyl: COc1cncc(C(C)(C)C)c1 | COc1[c]ncc(C(C)(C)C)c1 + [H] | 105.5
- isopropyl: COc1cncc(C(C)C)c1 | COc1[c]ncc(C(C)C)c1 + [H] | 105.6
- methyl: COc1cncc(C)c1 | COc1[c]ncc(C)c1 + [H] | 105.6
- cyclopropyl: COc1cncc(C2CC2)c1 | COc1[c]ncc(C2CC2)c1 + [H] | 105.7
- benzyl: COc1cncc(Cc2ccccc2)c1 | COc1[c]ncc(Cc2ccccc2)c1 + [H] | 106.0
- aminomethyl: COc1cncc(CN)c1 | COc1[c]ncc(CN)c1 + [H] | 106.1
- methylthio: COc1cncc(SC)c1 | COc1[c]ncc(SC)c1 + [H] | 106.3
- mercapto: COc1cncc(S)c1 | COc1[c]ncc(S)c1 + [H] | 106.4
- bromo: COc1cncc(Br)c1 | COc1[c]ncc(Br)c1 + [H] | 106.4
- trifluoromethyl: COc1cncc(C(F)(F)F)c1 | COc1[c]ncc(C(F)(F)F)c1 + [H] | 106.5
- chloro: COc1cncc(Cl)c1 | COc1[c]ncc(Cl)c1 + [H] | 106.5
- amino: COc1cncc(N)c1 | COc1[c]ncc(N)c1 + [H] | 106.6
- methylsulfonyl: COc1cncc(S(C)(=O)=O)c1 | COc1[c]ncc(S(C)(=O)=O)c1 + [H] | 106.6
- fluoro: COc1cncc(F)c1 | COc1[c]ncc(F)c1 + [H] | 106.7
- hydroxymethyl: COc1cncc(CO)c1 | COc1[c]ncc(CO)c1 + [H] | 106.7
- acetyl: COc1cncc(C(C)=O)c1 | COc1[c]ncc(C(C)=O)c1 + [H] | 106.8
- formyl: COc1cncc(C=O)c1 | COc1[c]ncc(C=O)c1 + [H] | 106.8
- nitro: COc1cncc([N+](=O)[O-])c1 | COc1[c]ncc([N+](=O)[O-])c1 + [H] | 107.0
- acetamido: COc1cncc(NC(C)=O)c1 | COc1[c]ncc(NC(C)=O)c1 + [H] | 107.6

substituent: molecule, product, bond dissociation enthalpy (kcal/mol)
- 2-hydroxyethyl: OCCCc1cccc(-c2ccco2)c1, OCCCc1cc[c]c(-c2ccco2)c1 + [H], 113.0
- carboxymethyl: O=C(O)CCc1cccc(-c2ccco2)c1, O=C(O)CCc1cc[c]c(-c2ccco2)c1 + [H], 113.0
- H: Cc1cccc(-c2ccco2)c1, Cc1cc[c]c(-c2ccco2)c1 + [H], 113.1
- methoxycarbonyl: COC(=O)Cc1cccc(-c2ccco2)c1, COC(=O)Cc1cc[c]c(-c2ccco2)c1 + [H], 113.1
- carbamoyl: NC(=O)Cc1cccc(-c2ccco2)c1, NC(=O)Cc1cc[c]c(-c2ccco2)c1 + [H], 113.2
- fluoro: FCc1cccc(-c2ccco2)c1, FCc1cc[c]c(-c2ccco2)c1 + [H], 113.2